Geometry, computed (isolated molecules, Å, at the energy minimum):

CCC[C@@](N)(C#N)c1ccc([N+](=O)[O-])cc1, C11H13N3O2

Rotational constants (GHz): 1.141, 0.244, 0.231

29
C11H13N3O2
H -1.416 0.405 -1.126
H 0.895 -2.461 2.859
C -0.118 1.060 1.627
C 0.485 0.169 0.741
H -0.397 2.051 1.296
H -2.573 0.276 -3.359
H 0.434 -0.252 -3.467
C -0.501 -0.026 -1.539
H 1.321 -1.788 0.494
O 0.104 -2.101 5.081
H -0.307 1.322 -3.205
H -1.835 -1.306 -3.589
O -0.752 -0.152 5.485
N -0.229 -0.973 4.747
N 0.757 3.146 -1.042
H -0.532 -1.101 -1.354
C 0.849 -1.103 1.183
H 2.073 0.157 -2.179
C 0.017 -0.577 3.355
H -1.635 -0.054 -4.813
C -0.357 0.691 2.945
C 0.687 0.524 -0.727
H -0.819 1.368 3.646
C -1.691 -0.237 -3.741
C 0.618 -1.484 2.497
N 1.924 -0.082 -1.208
H 2.715 0.276 -0.686
C -0.434 0.250 -3.035
C 0.715 2.001 -0.883

CN(C)[C@@](N)(C#N)CC1CCC1, C9H17N3

Rotational constants (GHz): 1.607, 0.561, 0.542

29
C9H17N3
H 2.358 2.586 -1.049
H 2.868 1.624 0.357
H 0.031 -1.497 -0.346
C 0.966 0.564 -2.169
C 2.519 1.568 -0.670
H 0.605 1.493 -2.631
C -1.035 0.359 -0.093
H -1.250 -0.914 2.362
H 0.310 -1.726 2.114
H -2.153 -2.582 -0.845
H 1.254 2.022 1.642
N 0.544 1.325 1.469
H -1.429 0.455 -1.105
C -2.025 -2.046 0.094
C -1.505 -2.824 1.321
C -0.808 -1.104 0.229
C -0.153 2.624 -0.377
H 3.305 1.102 -1.259
H -1.788 0.772 0.580
C 0.214 1.243 0.059
H 0.903 0.428 1.772
H -2.235 -3.192 2.038
H 1.853 0.240 -2.707
N 1.322 0.738 -0.763
N -0.390 3.678 -0.792
C -0.687 -1.573 1.702
H -2.948 -1.515 0.330
H 0.207 -0.205 -2.282
H -0.855 -3.644 1.021